Calculated reaction enthalpies from bond strengths (isolated molecules, 298.15 K, bond dissociation enthalpies in kJ/mol, from a machine-learned potential, ±2 kJ/mol)

N#Cc1cccc(C(N)=O)n1 + CCl → Cc1cc(C#N)nc(C(N)=O)c1 + Cl; broken C-H in N#Cc1cccc(C(N)=O)n1 473.5, C-Cl in CCl 349.7; formed C-C in Cc1cc(C#N)nc(C(N)=O)c1 440.5, H-Cl in Cl 431.1; ΔH 823.2 - 871.6 = -48.4 kJ/mol

N#Cc1cccc(C=O)n1 + C → CC#N + O=Cc1ccccn1; broken C-C in N#Cc1cccc(C=O)n1 525.4, C-H in C 438.0; formed C-C in CC#N 511.7, C-H in O=Cc1ccccn1 452.2; ΔH 963.4 - 963.9 = -0.5 kJ/mol

N#Cc1cccc(CO)n1 + C → CCc1cccc(C#N)n1 + O; broken C-O in N#Cc1cccc(CO)n1 352.1, C-H in C 438.0; formed C-C in CCc1cccc(C#N)n1 332.8, O-H in O 496.4; ΔH 790.1 - 829.2 = -39.1 kJ/mol

N#Cc1cccc(Cl)n1 + N → N#Cc1cccc(N)n1 + Cl; broken C-Cl in N#Cc1cccc(Cl)n1 387.3, N-H in N 448.6; formed C-N in N#Cc1cccc(N)n1 447.3, Cl-H in Cl 431.1; ΔH 835.9 - 878.4 = -42.5 kJ/mol